**Computed electron affinities of radicals (isolated molecules, 298.15 K, from a machine-learned potential, ±1.8 kJ/mol)**

radical         anion            electron affinity (kJ/mol)
C=C([O])CB(O)O  C=C([O-])CB(O)O  230.2
C=C(O)CB([O])O  C=C(O)CB([O-])O  375.2